Reaction enthalpies from bond strengths (computed, isolated molecules, 298.15 K, bond dissociation enthalpies in kcal/mol, machine-learned potential, ±0.5 kcal/mol)

CN(C)C(=O)CS + S -> CN(CS)C(=O)CS + [H][H]: ΔH 10.7 kcal/mol
  broken: C-H in CN(C)C(=O)CS 92.5, S-H in S 90.9
  formed: C-S in CN(CS)C(=O)CS 68.6, H-H in [H][H] 104.1